**Acidities of CC(C)c1nc(S)co1, computed (isolated molecules, 298.15 K, ±2 kJ/mol)**

| ion formed | atom | deprotonation enthalpy (kJ/mol) |
| --- | --- | --- |
| CC(C)c1nc([S-])co1 | S | 1427.4 |